Computed enthalpies of isomers (gas phase, 298.15 K)

C15H26N2O2S2 (±1.3 kJ/mol):

{"isomer": "C1N[C@H]2CC[C@H](S[C@H]3CCS[C@@H]4CCO[C@H]4N3)C[C@@H]2CO1", "enthalpy_above_the_lowest_of_these_kj_per_mol": 47}
{"isomer": "C1N[C@H]2CC[C@H](S[C@H]3CCS[C@@H]4CCO[C@H]4N3)C[C@H]2CO1", "enthalpy_above_the_lowest_of_these_kj_per_mol": 29}
{"isomer": "C1N[C@H]2CC[C@H](S[C@H]3CCS[C@@H]4CCO[C@@H]4N3)C[C@@H]2CO1", "enthalpy_above_the_lowest_of_these_kj_per_mol": 5}
{"isomer": "C1N[C@H]2CC[C@H](S[C@H]3CCS[C@H]4CCO[C@@H]4N3)C[C@@H]2CO1", "enthalpy_above_the_lowest_of_these_kj_per_mol": 0}

C6H11NO2 (±0.8 kJ/mol):

{"isomer": "C[C@]1(/C=N\\O)CCOC1", "enthalpy_above_the_lowest_of_these_kj_per_mol": 6}
{"isomer": "C[C@]1(/C=N/O)CCOC1", "enthalpy_above_the_lowest_of_these_kj_per_mol": 0}

C10H16O2 (±0.9 kJ/mol):

{"isomer": "C1C[C@H]2CC[C@H]3OCO[C@@H]3[C@@H]2C1", "enthalpy_above_the_lowest_of_these_kj_per_mol": 56}
{"isomer": "C1C[C@H]2CC[C@@H]3OCO[C@H]3[C@@H]2C1", "enthalpy_above_the_lowest_of_these_kj_per_mol": 13}
{"isomer": "C1C[C@H]2CC[C@H]3OCO[C@@H]3[C@H]2C1", "enthalpy_above_the_lowest_of_these_kj_per_mol": 12}
{"isomer": "C1C[C@H]2CC[C@H]3OCO[C@H]3[C@@H]2C1", "enthalpy_above_the_lowest_of_these_kj_per_mol": 0}

C10H15N7O3 (±1.3 kJ/mol):

{"isomer": "O=[N+]([O-])[C@H](CC[C@H]1CCNN1)O/N=C\\c1cnncn1", "enthalpy_above_the_lowest_of_these_kj_per_mol": 16}
{"isomer": "O=[N+]([O-])[C@H](CC[C@@H]1CCNN1)O/N=C\\c1cnncn1", "enthalpy_above_the_lowest_of_these_kj_per_mol": 14}
{"isomer": "O=[N+]([O-])[C@H](CC[C@@H]1CCNN1)O/N=C/c1cnncn1", "enthalpy_above_the_lowest_of_these_kj_per_mol": 6}
{"isomer": "O=[N+]([O-])[C@H](CC[C@H]1CCNN1)O/N=C/c1cnncn1", "enthalpy_above_the_lowest_of_these_kj_per_mol": 0}

C15H28N2O (±3 kJ/mol):

{"isomer": "C1CC[C@H]2CNCC[C@H]3CCCCO[C@@H]3[C@@H]2NC1", "enthalpy_above_the_lowest_of_these_kj_per_mol": 168}
{"isomer": "CC(=O)[C@H]1CCN[C@@H]2CCCCN[C@@]21C(C)(C)C", "enthalpy_above_the_lowest_of_these_kj_per_mol": 127}
{"isomer": "O[C@H]([C@H]1CCCCCN1)[C@@]12CCCC[C@H]1NCC2", "enthalpy_above_the_lowest_of_these_kj_per_mol": 102}
{"isomer": "N[C@H]1CCCCC[C@@H]1C(=O)NC1CCCCCC1", "enthalpy_above_the_lowest_of_these_kj_per_mol": 0}

C7H14O3S (±0.9 kJ/mol):

{"isomer": "CS(=O)(=O)[C@H]1CCC[C@H]1CO", "enthalpy_above_the_lowest_of_these_kj_per_mol": 8}
{"isomer": "CS(=O)(=O)[C@H]1CCC[C@@H]1CO", "enthalpy_above_the_lowest_of_these_kj_per_mol": 0}

C11H12FNO (±3 kJ/mol):

{"isomer": "C=CC/C(Cc1ccc(F)cc1)=N\\O", "enthalpy_above_the_lowest_of_these_kj_per_mol": 197}
{"isomer": "C=C(CF)CO/C=C\\c1ccncc1", "enthalpy_above_the_lowest_of_these_kj_per_mol": 167}
{"isomer": "CC(=O)C[C@H]1N[C@H]1c1ccc(F)cc1", "enthalpy_above_the_lowest_of_these_kj_per_mol": 90}
{"isomer": "Nc1ccc([C@H](C=O)/C=C/CF)cc1", "enthalpy_above_the_lowest_of_these_kj_per_mol": 81}
{"isomer": "CC(=O)N[C@H]1C[C@@H]1c1ccc(F)cc1", "enthalpy_above_the_lowest_of_these_kj_per_mol": 31}
{"isomer": "O=C(NCF)c1cccc(C2CC2)c1", "enthalpy_above_the_lowest_of_these_kj_per_mol": 29}
{"isomer": "CC(=O)CCC(=N)c1ccc(F)cc1", "enthalpy_above_the_lowest_of_these_kj_per_mol": 14}
{"isomer": "CC(=O)NC/C=C/c1cccc(F)c1", "enthalpy_above_the_lowest_of_these_kj_per_mol": 0}

C17H23N5S (±1.4 kJ/mol):

{"isomer": "CC(C)[C@H]1CCCN[C@H]1Cc1ncc(/N=N\\c2ccccn2)s1", "enthalpy_above_the_lowest_of_these_kj_per_mol": 30}
{"isomer": "CC(C)[C@H]1CCCN[C@@H]1Cc1ncc(/N=N\\c2ccccn2)s1", "enthalpy_above_the_lowest_of_these_kj_per_mol": 29}
{"isomer": "CC(C)[C@H]1CCCN[C@H]1Cc1ncc(/N=N/c2ccccn2)s1", "enthalpy_above_the_lowest_of_these_kj_per_mol": 0}